## Conformers of OB(O)c1cccnc1O (calculated, isolated molecules, atoms numbered as in the SMILES, hydrogens last, machine-learned potential, ±0.1 kcal/mol)

conformer: shape | energy above the lowest (kcal/mol)
1: H11-O1-B2-O3 -180°; O1-B2-O3-H12 0°; O1-B2-C4-C5 0°; N8-C9-O10-H16 180°; hydrogen bond O10-H···O3 1.82 Å | 0.00
2: H11-O1-B2-O3 0°; O1-B2-O3-H12 0°; O1-B2-C4-C5 -1°; N8-C9-O10-H16 -180°; hydrogen bond O10-H···O3 1.86 Å | 2.02